Geometry of CN[C@H]1CC[C@]1(Br)C(=O)OC, C7H12BrNO2, calculated (gas phase, Å, at the energy minimum)

23
C7H12BrNO2
H 2.0037 0.8823 -0.3976
H -0.5845 -3.2945 0.0774
H -1.9754 3.3462 -0.4318
C 2.3225 -0.0690 -0.8364
C -0.5151 -0.2443 0.7317
O -0.4360 2.0576 0.0938
C -1.4512 -1.4283 1.0292
C -0.9472 3.1297 -0.7082
C 0.3632 -1.2698 -0.1182
H 2.1416 -1.2795 0.7979
Br 0.4297 0.3133 2.3294
H -1.8529 -1.4760 2.0364
H 0.2705 -2.6924 1.5146
C -1.0986 0.9084 -0.0411
H 1.9985 -0.0940 -1.8768
O -2.0430 0.7620 -0.7788
H 3.4088 -0.1136 -0.8220
H -2.2591 -1.4289 0.3009
N 1.7821 -1.2339 -0.1474
H -0.3053 3.9770 -0.4988
C -0.3224 -2.4075 0.6467
H -0.0210 -1.2086 -1.1397
H -0.9086 2.8640 -1.7613

Rotational constants (GHz): 0.906, 0.696, 0.628